# Geometry and vibrations of FC(F)(F)c1nccc([C@@H]2CO2)n1, C7H5F3N2O, computed (isolated molecules, Å, at the energy minimum)

18
FC(F)(F)c1nccc([C@@H]2CO2)n1 C7H5F3N2O
F 2.235 -1.665 -2.428
C 1.551 -0.529 -2.595
F 2.324 0.320 -3.256
F 0.493 -0.803 -3.357
C 1.118 0.024 -1.245
N 1.766 1.084 -0.791
C 1.375 1.515 0.414
C 0.362 0.903 1.129
C -0.244 -0.202 0.537
C -1.359 -0.931 1.185
C -2.565 -0.206 1.602
O -1.592 -0.625 2.556
N 0.140 -0.657 -0.656
H 1.899 2.376 0.806
H 0.057 1.242 2.107
H -1.443 -1.975 0.913
H -2.611 0.863 1.437
H -3.507 -0.734 1.643

Harmonic vibrations (cm^-1): 7, 52, 124, 134, 140, 228, 290, 316, 343, 376, 459, 472, 553, 581, 613, 701, 709, 762, 827, 840, 879, 891, 927, 1008, 1015, 1016, 1099, 1110, 1160, 1171, 1172, 1202, 1225, 1252, 1265, 1305, 1358, 1394, 1474, 1501, 1530, 1609, 1635, 3115, 3174, 3191, 3218, 3224
Zero-point energy: 75.3 kcal/mol
Entropy at 298.15 K (vibrations below 60 cm^-1 counted as 60): 430.4 J/(mol K)
Rotational constants (GHz): 1.807, 0.458, 0.401